Enthalpies of isomers (calculated, gas phase, 298.15 K):

**C5H9ClOS (±0.4 kcal/mol)**

isomer: ΔH relative to the lowest isomer listed (kcal/mol)
CC(=O)C[C@H](Cl)CS: 0.0
CCCC(=O)SCCl: 1.1
CCCSC(=O)CCl: 2.1
CS[C@H](Cl)CC(C)=O: 4.1
CC(=O)CSCCCl: 5.1
CSCC(=O)CCCl: 5.2
CSC[C@H](Cl)C(C)=O: 5.4
CSCC[C@H](Cl)C=O: 10.1
CSC[C@H](C=O)CCl: 12.2
CSCO/C=C\CCl: 28.4
C=C[C@H](Cl)C[S@@](C)=O: 33.7
C=CC[C@H](Cl)[S@@](C)=O: 34.4

**C7H8BrNO (±0.5 kcal/mol)**

Oc1cccc(NCBr)c1: 0.0
OCNc1cccc(Br)c1: 4.9
C#CN1CC[C@H](Br)CC1=O: 38.1
C#C[C@H]1CCN(Br)C(=O)C1: 52.7

**C10H13N5 (±0.2 kcal/mol)**

C[C@H]([C@H]1CCc2[nH]cnc21)n1cnnc1: 0.0
C[C@H]([C@@H]1CCc2[nH]cnc21)n1cnnc1: 0.8

**C7H13NO2S2 (±0.2 kcal/mol)**

NS(=O)(=O)[C@H]1CC[C@@H]2CS[C@@H]2C1: 0.0
NS(=O)(=O)[C@H]1CC[C@H]2CS[C@H]2C1: 1.0
NS(=O)(=O)[C@H]1CC[C@@H]2CS[C@H]2C1: 5.0
NS(=O)(=O)[C@H]1CC[C@H]2CS[C@@H]2C1: 6.4

**C9H10BrN (±0.2 kcal/mol)**

Cc1ccc(/C=N/CBr)cc1: 0.0
Cc1ccc(/C=N\CBr)cc1: 5.1

**C8H14O2 (±0.2 kcal/mol)**

OCC[C@]12CCCC[C@H]1O2: 0.0
OCC[C@]12CCCC[C@@H]1O2: 43.0